Enthalpies of isomers (computed, gas phase, 298.15 K, ±0.012 eV):

C11H18BrFN4O2SSi:

isomer,relative enthalpy (eV)
C[Si](C)(C)[C@H]1C[C@H](Br)C[C@]1(F)NS(=O)(=O)c1ncncn1,0.000
C[Si](C)(C)[C@H]1C[C@@H](Br)C[C@]1(F)NS(=O)(=O)c1ncncn1,0.031
C[Si](C)(C)[C@H]1C[C@@H](Br)C[C@@]1(F)NS(=O)(=O)c1ncncn1,0.071
C[Si](C)(C)[C@H]1C[C@H](Br)C[C@@]1(F)NS(=O)(=O)c1ncncn1,0.118

C9H9NOS:

isomer,relative enthalpy (eV)
N#CCC/C(O)=C/c1cccs1,0.000
N#CCC/C(O)=C\c1cccs1,0.082

C6H12N2O:

isomer,relative enthalpy (eV)
CC(=O)N/C=C\CCN,0.000
CC(=O)NC/C=C\CN,0.266
CN(C)/C=C/CC(N)=O,0.317
CN(C)C/C=C\C(N)=O,0.496
CN(C)/N=C/C=C/CO,2.175

C8H10O6:

isomer,relative enthalpy (eV)
COC(=O)[C@H]1C[C@H](OC(C)=O)OC1=O,0.000
COC(=O)[C@H]1C[C@@H](OC(C)=O)OC1=O,0.069